Computed electron affinities of radicals (isolated molecules, 298.15 K, from a machine-learned potential, ±1.8 kJ/mol)

radical	anion	electron affinity (kJ/mol)
Cc1csc([O])n1	Cc1csc([O-])n1	246.7